## Computed reaction energies (isolated molecules, 298.15 K, machine-learned potential, ±0.5 kcal/mol)

reaction	type	ΔH (kcal/mol)	Gibbs energy of reaction (kcal/mol)	log10 K
CC(N)[N+](=O)[O-] + 3 [H][H] ⇌ CC(N)N + 2 O	reduction of the nitro group with hydrogen	-101.2	-97.7	71.6
CC(N)[N+](=O)[O-] + ClCl ⇌ NC(CCl)[N+](=O)[O-] + Cl	chlorination of a saturated carbon	-26.1	-25.4	18.6
CC(N)[SiH3] + C ⇌ CC + NC[SiH3]	exchange of groups with methane	4.1	3.1	-2.3
CC(N)[SiH3] + ClCl ⇌ NC([SiH3])CCl + Cl	chlorination of a saturated carbon	-29.8	-29.3	21.5
CC(N)[Si](C)(C)C + ClCl ⇌ CC(N)(Cl)[Si](C)(C)C + Cl	chlorination of a saturated carbon	-38.8	-37.8	27.7
CC(N)[Si](C)(C)C + C ⇌ CC + C[Si](C)(C)CN	exchange of groups with methane	4.0	2.8	-2.1
CC(N)c1ccc(C#N)cc1 + ClCl ⇌ CC(N)(Cl)c1ccc(C#N)cc1 + Cl	chlorination of a saturated carbon	-34.3	-33.2	24.3
CC(N)c1ccc(C#N)cc1 + C ⇌ CC + N#Cc1ccc(CN)cc1	exchange of groups with methane	6.1	4.9	-3.6